Deprotonation enthalpies (computed, gas phase, 298.15 K, ±0.5 kcal/mol):

**C=C(C)CC(N)(O)CCO**

ion formed	atom	deprotonation enthalpy (kcal/mol)
C=C(C)CC(N)([O-])CCO	O	354.9
C=C(C)CC(N)(O)CC[O-]	O	356.9
C=C(C)CC([NH-])(O)CCO	N	366.3

**CCOCO**

ion formed	atom	deprotonation enthalpy (kcal/mol)
CCOC[O-]	O	367.5

**CSN(C(=O)O)P(C)C**

ion formed	atom	deprotonation enthalpy (kcal/mol)
CSN(C(=O)[O-])P(C)C	O	333.8

**[N-]=[N+]=CC(=O)CC1CO1**

ion formed	atom	deprotonation enthalpy (kcal/mol)
[N-]=[N+]=CC(=O)[CH-]C1CO1	C	354.2